## Reaction energies, calculated (gas phase, 298.15 K, ±0.04 eV)

reaction	type	heat of reaction (eV)	ΔG (eV)
COC(=O)c1c[nH]c2cc(SC)ccc12 + chlorine, ClCl = COC(=O)c1c[nH]c2cc(SC)c(Cl)cc12 + hydrogen chloride, Cl	chlorination of the aromatic ring	-1.213	-1.192
COC(=O)c1c[nH]c2cc(SC)ccc12 + chlorine, ClCl = CSc1ccc2c(C(=O)OCCl)c[nH]c2c1 + hydrogen chloride, Cl	chlorination of a saturated carbon	-1.184	-1.156
COC(=O)c1c[nH]c2cc(SC)ccc12 + chlorine, ClCl = COC(=O)c1c[nH]c2cc(SCCl)ccc12 + hydrogen chloride, Cl	chlorination of a saturated carbon	-1.203	-1.168
COC(=O)c1c[nH]c2cc(SC)ccc12 + nitric acid, O[N+](=O)[O-] = COC(=O)c1c[nH]c2cc(SC)cc([N+](=O)[O-])c12 + water, O	nitration of the aromatic ring with nitric acid	-1.068	-1.002
COC(=O)c1c[nH]c2cc([N+](=O)[O-])ccc12 + chlorine, ClCl = O=C(OCCl)c1c[nH]c2cc([N+](=O)[O-])ccc12 + hydrogen chloride, Cl	chlorination of a saturated carbon	-1.165	-1.140
COC(=O)c1c[nH]c2cc([N+](=O)[O-])ccc12 + chlorine, ClCl = COC(=O)c1c[nH]c2cc([N+](=O)[O-])cc(Cl)c12 + hydrogen chloride, Cl	chlorination of the aromatic ring	-0.980	-0.950
COC(=O)c1c[nH]c2cc([N+](=O)[O-])ccc12 + chlorine, ClCl = COC(=O)c1c(Cl)[nH]c2cc([N+](=O)[O-])ccc12 + hydrogen chloride, Cl	chlorination of the aromatic ring	-1.095	-1.071
COC(=O)c1c[nH]c2cc([N+](=O)[O-])ccc12 + methane, C = methyl formate, COC=O + Cc1c[nH]c2cc([N+](=O)[O-])ccc12	exchange of groups with methane	0.483	0.368
COC(=O)c1ccc2c(Br)c[nH]c2c1 + methane, C = methyl formate, COC=O + Cc1ccc2c(Br)c[nH]c2c1	exchange of groups with methane	0.470	0.345
COC(=O)c1ccc2c(Br)c[nH]c2c1 + hydrogen chloride, Cl = COC(=O)c1ccc2c(Cl)c[nH]c2c1 + hydrogen bromide, Br	exchange of bromine for chlorine	0.072	0.071
COC(=O)c1ccc2c(Br)c[nH]c2c1 + nitric acid, O[N+](=O)[O-] = COC(=O)c1ccc2c(Br)c[nH]c2c1[N+](=O)[O-] + water, O	nitration of the aromatic ring with nitric acid	-1.090	-1.008
COC(=O)c1ccc2c(Br)c[nH]c2c1 + chlorine, ClCl = COC(=O)c1ccc2c(Br)c(Cl)[nH]c2c1 + hydrogen chloride, Cl	chlorination of the aromatic ring	-1.166	-1.147
COC(=O)c1ccc2c(C(=O)OC)c[nH]c2c1 + nitric acid, O[N+](=O)[O-] = COC(=O)c1ccc2c(C(=O)OC)c[nH]c2c1[N+](=O)[O-] + water, O	nitration of the aromatic ring with nitric acid	-1.103	-1.024
COC(=O)c1ccc2c(C(=O)OC)c[nH]c2c1 + chlorine, ClCl = COC(=O)c1cc2[nH]cc(C(=O)OC)c2cc1Cl + hydrogen chloride, Cl	chlorination of the aromatic ring	-1.005	-0.980
COC(=O)c1ccc2c(C(=O)OC)c[nH]c2c1 + chlorine, ClCl = COC(=O)c1c[nH]c2cc(C(=O)OCCl)ccc12 + hydrogen chloride, Cl	chlorination of a saturated carbon	-1.219	-1.176
COC(=O)c1ccc2c(C(=O)OC)c[nH]c2c1 + chlorine, ClCl = COC(=O)c1ccc2c(C(=O)OC)c[nH]c2c1Cl + hydrogen chloride, Cl	chlorination of the aromatic ring	-1.081	-1.052